**Calculated reaction energies (gas phase, 298.15 K, from a machine-learned potential, ±0.9 kcal/mol)**

reaction: reaction enthalpy (kcal/mol), Gibbs energy of reaction (kcal/mol)
COC(=O)c1cccc(SC)c1Cl + nitric acid (O[N+](=O)[O-]) → COC(=O)c1ccc([N+](=O)[O-])c(SC)c1Cl + water (O): -23.7, -22.5
COC(=O)c1cccc(SC)c1Cl + water (O) → methanol (CO) + CSc1cccc(C(=O)O)c1Cl: 5.3, 4.0
COC(=O)c1cccc(SC)c1Cl + chlorine (ClCl) → CSc1cccc(C(=O)OCCl)c1Cl + hydrogen chloride (Cl): -27.9, -27.1
COC(=O)c1cccc(SC)c1Cl + methane (C) → methyl formate (COC=O) + CSc1cccc(C)c1Cl: 3.3, 1.0
COC(=O)c1cccc([N+](=O)[O-])c1C(C)C + nitric acid (O[N+](=O)[O-]) → COC(=O)c1c([N+](=O)[O-])ccc([N+](=O)[O-])c1C(C)C + water (O): -25.2, -23.6
COC(=O)c1cccc([N+](=O)[O-])c1C(C)C + 3 hydrogen ([H][H]) → COC(=O)c1cccc(N)c1C(C)C + 2 water (O): -112.7, -109.6
COC(=O)c1cccc([N+](=O)[O-])c1C(C)C + chlorine (ClCl) → COC(=O)c1cccc([N+](=O)[O-])c1C(C)CCl + hydrogen chloride (Cl): -28.9, -28.4
COC(=O)c1cccc([N+](=O)[O-])c1C(C)C + chlorine (ClCl) → COC(=O)c1cc(Cl)cc([N+](=O)[O-])c1C(C)C + hydrogen chloride (Cl): -27.7, -27.2
COc1c(Br)cccc1C1CC1 + hydrogen ([H][H]) → COc1c(Br)cccc1C(C)C: -36.6, -28.5
COc1c(Br)cccc1C1CC1 + chlorine (ClCl) → COc1c(Br)cccc1C1CC1Cl + hydrogen chloride (Cl): -28.5, -27.9
COc1c(Br)cccc1C1CC1 + hydrogen ([H][H]) → CCCc1cccc(Br)c1OC: -36.3, -28.7
COc1c(Br)cccc1C1CC1 + nitric acid (O[N+](=O)[O-]) → COc1c(Br)ccc([N+](=O)[O-])c1C1CC1 + water (O): -26.1, -24.9
COc1c(C(C)(C)C)cccc1S(C)(=O)=O + chlorine (ClCl) → COc1c(C(C)(C)C)cccc1S(=O)(=O)CCl + hydrogen chloride (Cl): -23.5, -22.7
COc1c(C(C)(C)C)cccc1S(C)(=O)=O + chlorine (ClCl) → COc1c(C(C)(C)C)ccc(Cl)c1S(C)(=O)=O + hydrogen chloride (Cl): -20.5, -20.2
COc1c(C(C)(C)C)cccc1S(C)(=O)=O + chlorine (ClCl) → COc1c(C(C)(C)CCl)cccc1S(C)(=O)=O + hydrogen chloride (Cl): -29.5, -28.5
COc1c(C(C)(C)C)cccc1S(C)(=O)=O + nitric acid (O[N+](=O)[O-]) → COc1c(C(C)(C)C)cc([N+](=O)[O-])cc1S(C)(=O)=O + water (O): -28.3, -27.4